A molecule relaxed and distorted, computed positions (Å). Atoms in the order of the SMILES, hydrogens last

# CC(=O)OC(=O)CBr

Relaxed:
{"atoms": ["C", "C", "O", "O", "C", "O", "C", "Br", "H", "H", "H", "H", "H"],
 "positions": [[2.039, -0.315, -0.868], [0.891, 0.374, -0.21], [0.478, 1.471, -0.445], [0.363, -0.428, 0.776], [-0.885, -0.165, 1.306], [-1.074, -0.363, 2.465], [-1.974, 0.276, 0.362], [-2.042, -0.834, -1.223], [1.673, -1.21, -1.367], [2.758, -0.625, -0.113], [2.501, 0.355, -1.583], [-1.805, 1.292, 0.026], [-2.922, 0.173, 0.875]]}

1.012 eV higher:
{"atoms": ["C", "C", "O", "O", "C", "O", "C", "Br", "H", "H", "H", "H", "H"],
 "positions": [[2.039, -0.315, -0.868], [0.891, 0.374, -0.21], [0.478, 1.471, -0.445], [0.363, -0.428, 0.776], [-0.885, -0.165, 1.306], [-1.074, -0.363, 2.465], [-1.974, 0.276, 0.362], [-2.042, -0.834, -1.223], [1.563, -1.479, -1.516], [2.758, -0.625, -0.113], [2.501, 0.355, -1.583], [-1.805, 1.292, 0.026], [-2.922, 0.173, 0.875]]}